## Conformers, calculated (gas phase, atoms numbered as in the SMILES, hydrogens last, ±0.004 eV)

### OCC/C(=C/[C@@H]1CN[C@@H](/C=N/O)S1)c1[nH]cc2c1CCCCC2

| conformer | shape | ΔE (eV) |
| --- | --- | --- |
| 1 | H24-O1-C2-C3 -169°; O1-C2-C3-C4 67°; C2-C3-C4-C5 80°; C4-C5-C6-C7 153°; N8-C9-C10-N11 8°; hydrogen bond N15-H···O1 2.00 Å | 0.000 |
| 2 | H24-O1-C2-C3 -84°; O1-C2-C3-C4 53°; C2-C3-C4-C5 76°; C4-C5-C6-C7 -132°; N8-C9-C10-N11 -9°; hydrogen bond N15-H···O1 2.11 Å | 0.059 |
| 3 | H24-O1-C2-C3 179°; O1-C2-C3-C4 -177°; C2-C3-C4-C5 -117°; C4-C5-C6-C7 -124°; N8-C9-C10-N11 -126° | 0.110 |
| 4 | H24-O1-C2-C3 -176°; O1-C2-C3-C4 -71°; C2-C3-C4-C5 6°; C4-C5-C6-C7 -119°; N8-C9-C10-N11 -127° | 0.190 |

### OCC/C(=C\[C@@H]1CN[C@@H](/C=N\O)S1)c1[nH]cc2c1CCCCC2

| conformer | shape | ΔE (eV) |
| --- | --- | --- |
| 1 | H24-O1-C2-C3 -64°; O1-C2-C3-C4 65°; C2-C3-C4-C5 -99°; C4-C5-C6-C7 -137°; N8-C9-C10-N11 -167° | 0.000 |
| 2 | H24-O1-C2-C3 -64°; O1-C2-C3-C4 64°; C2-C3-C4-C5 -100°; C4-C5-C6-C7 -141°; N8-C9-C10-N11 -67° | 0.201 |
| 3 | H24-O1-C2-C3 75°; O1-C2-C3-C4 87°; C2-C3-C4-C5 96°; C4-C5-C6-C7 67°; N8-C9-C10-N11 -158°; hydrogen bond N15-H···O1 1.91 Å | 0.210 |
| 4 | H24-O1-C2-C3 -68°; O1-C2-C3-C4 -173°; C2-C3-C4-C5 -99°; C4-C5-C6-C7 -135°; N8-C9-C10-N11 -165° | 0.260 |

### OCC/C(=N/O)n1nccn1

| conformer | shape | ΔE (eV) |
| --- | --- | --- |
| 1 | H12-O1-C2-C3 -69°; O1-C2-C3-C4 66°; C2-C3-C4-N5 -5°; C4-N5-O6-H17 0°; C3-C4-N7-N8 -1°; hydrogen bond O1-H···N5 2.18 Å; hydrogen bond O6-H···N11 1.76 Å | 0.000 |
| 2 | H12-O1-C2-C3 43°; O1-C2-C3-C4 56°; C2-C3-C4-N5 95°; C4-N5-O6-H17 2°; C3-C4-N7-N8 -5°; hydrogen bond O1-H···N8 2.27 Å; hydrogen bond O6-H···N11 1.77 Å | 0.097 |
| 3 | H12-O1-C2-C3 46°; O1-C2-C3-C4 48°; C2-C3-C4-N5 -107°; C4-N5-O6-H17 -4°; C3-C4-N7-N8 -173°; hydrogen bond O6-H···N8 1.77 Å | 0.098 |
| 4 | H12-O1-C2-C3 68°; O1-C2-C3-C4 179°; C2-C3-C4-N5 101°; C4-N5-O6-H17 0°; C3-C4-N7-N8 -2°; hydrogen bond O6-H···N11 1.77 Å | 0.131 |
| 5 | H12-O1-C2-C3 70°; O1-C2-C3-C4 -178°; C2-C3-C4-N5 -102°; C4-N5-O6-H17 -1°; C3-C4-N7-N8 -177°; hydrogen bond O6-H···N8 1.77 Å | 0.132 |

### OCC/C(=N/c1ccccc1OC(F)(F)F)n1nc2c(n1)CC2

| conformer | shape | ΔE (eV) |
| --- | --- | --- |
| 1 | H24-O1-C2-C3 -66°; O1-C2-C3-C4 64°; C2-C3-C4-N5 -4°; C4-N5-C6-C7 126°; C10-C11-O12-C13 -26°; hydrogen bond O1-H···N5 2.15 Å | 0.000 |
| 2 | H24-O1-C2-C3 -41°; O1-C2-C3-C4 87°; C2-C3-C4-N5 90°; C4-N5-C6-C7 -127°; C10-C11-O12-C13 19°; hydrogen bond O1-H···N21 1.97 Å | 0.075 |
| 3 | H24-O1-C2-C3 -50°; O1-C2-C3-C4 104°; C2-C3-C4-N5 125°; C4-N5-C6-C7 125°; C10-C11-O12-C13 83°; hydrogen bond O1-H···N21 2.03 Å | 0.111 |
| 4 | H24-O1-C2-C3 -69°; O1-C2-C3-C4 -176°; C2-C3-C4-N5 4°; C4-N5-C6-C7 125°; C10-C11-O12-C13 84° | 0.140 |
| 5 | H24-O1-C2-C3 74°; O1-C2-C3-C4 -180°; C2-C3-C4-N5 -87°; C4-N5-C6-C7 125°; C10-C11-O12-C13 -25° | 0.140 |